## Electron affinities of radicals, calculated (isolated molecules, 298.15 K, machine-learned potential, ±1.8 kJ/mol)

{"radical": "CC[CH]C(=O)S", "anion": "CC[CH-]C(=O)S", "electron_affinity_kj_per_mol": 197.5}
{"radical": "CCCC(=O)[S]", "anion": "CCCC(=O)[S-]", "electron_affinity_kj_per_mol": 276.8}